Bond dissociation enthalpies (computed, isolated molecules, 298.15 K, some bonds left out, from a machine-learned potential, ±2 kJ/mol):

**OC(F)CCCl**

bond	radicals formed	bond dissociation enthalpy (kJ/mol)
C-F	O[CH]CCCl + [F] (fluorine atom)	494.1
O-H	[O]C(F)CCCl + [H] (hydrogen atom)	441.4
C-O	[OH] (hydroxyl radical) + F[CH]CCCl	439.0
C-H	OC(F)[CH]CCl + [H] (hydrogen atom)	420.0
C-H	O[C](F)CCCl + [H] (hydrogen atom)	414.6
C-H	OC(F)C[CH]Cl + [H] (hydrogen atom)	410.8
C-C	O[CH]F + [CH2]CCl	385.0
C-C	[CH2]C(O)F + [CH2]Cl	379.2
C-Cl	[CH2]CC(O)F + [Cl] (chlorine atom)	354.4

**CC(=O)CC(=O)CC(O)c1ccc(F)cc1**

bond	radicals formed	bond dissociation enthalpy (kJ/mol)
C-F	CC(=O)CC(=O)CC(O)c1cc[c]cc1 + [F] (fluorine atom)	530.1
C-H	CC(=O)CC(=O)CC(O)c1c[c]c(F)cc1 + [H] (hydrogen atom)	481.2
C-H	CC(=O)CC(=O)CC(O)c1[c]cc(F)cc1 + [H] (hydrogen atom)	471.5
O-H	CC(=O)CC(=O)CC([O])c1ccc(F)cc1 + [H] (hydrogen atom)	455.1
C-C	CC(=O)CC(=O)C[CH]O + Fc1cc[c]cc1	418.2
C-H	[CH2]C(=O)CC(=O)CC(O)c1ccc(F)cc1 + [H] (hydrogen atom)	403.1
C-H	CC(=O)CC(=O)[CH]C(O)c1ccc(F)cc1 + [H] (hydrogen atom)	395.6
C-H	CC(=O)[CH]C(=O)CC(O)c1ccc(F)cc1 + [H] (hydrogen atom)	389.8
C-C	CC(=O)C[C]=O + [CH2]C(O)c1ccc(F)cc1	369.0
C-C	[CH3] (methyl radical) + O=[C]CC(=O)CC(O)c1ccc(F)cc1	358.0
C-O	CC(=O)CC(=O)C[CH]c1ccc(F)cc1 + [OH] (hydroxyl radical)	356.7
C-H	CC(=O)CC(=O)C[C](O)c1ccc(F)cc1 + [H] (hydrogen atom)	350.9
C-C	[CH2]C(C)=O + O=[C]CC(O)c1ccc(F)cc1	329.8
C-C	C[C]=O (acetyl radical) + [CH2]C(=O)CC(O)c1ccc(F)cc1	322.2
C-C	[CH2]C(=O)CC(C)=O + O[CH]c1ccc(F)cc1	300.8

**NC(=O)c1nc(Cl)cc(Cl)n1**

bond	radicals formed	bond dissociation enthalpy (kJ/mol)
C-H	NC(=O)c1nc(Cl)[c]c(Cl)n1 + [H] (hydrogen atom)	491.5
N-H	[NH]C(=O)c1nc(Cl)cc(Cl)n1 + [H] (hydrogen atom)	486.0
C-N	[NH2] (amino radical) + O=[C]c1nc(Cl)cc(Cl)n1	429.1
C-C	N[C]=O + Clc1cc(Cl)n[c]n1	404.7
C-Cl	NC(=O)c1n[c]cc(Cl)n1 + [Cl] (chlorine atom)	384.7

**FC(F)(F)C1CC1Cc1ccccc1**

bond	radicals formed	bond dissociation enthalpy (kJ/mol)
C-F	[F] (fluorine atom) + F[C](F)C1CC1Cc1ccccc1	530.4
C-H	FC(F)(F)C1CC1Cc1cc[c]cc1 + [H] (hydrogen atom)	473.0
C-H	FC(F)(F)C1CC1Cc1c[c]ccc1 + [H] (hydrogen atom)	471.6
C-H	FC(F)(F)C1CC1Cc1[c]cccc1 + [H] (hydrogen atom)	471.3
C-H	FC(F)(F)[C]1CC1Cc1ccccc1 + [H] (hydrogen atom)	463.8
C-C	F[C](F)F + [CH]1CC1Cc1ccccc1	462.6
C-H	FC(F)(F)C1[CH]C1Cc1ccccc1 + [H] (hydrogen atom)	460.9
C-H	FC(F)(F)C1C[C]1Cc1ccccc1 + [H] (hydrogen atom)	447.1
C-C	[CH2]C1CC1C(F)(F)F + [c]1ccccc1 (phenyl radical)	421.8
C-C	FC(F)(F)C1[CH]C1 + [CH2]c1ccccc1 (benzyl radical)	367.6
C-H	FC(F)(F)C1CC1[CH]c1ccccc1 + [H] (hydrogen atom)	364.9

**Cc1c[nH]c(Cl)n1**

bond	radicals formed	bond dissociation enthalpy (kJ/mol)
C-H	Cc1[c][nH]c(Cl)n1 + [H] (hydrogen atom)	503.9
C-C	[CH3] (methyl radical) + Clc1n[c]c[nH]1	461.9
C-Cl	Cc1c[nH][c]n1 + [Cl] (chlorine atom)	414.1
C-H	[CH2]c1c[nH]c(Cl)n1 + [H] (hydrogen atom)	380.5

**[SiH3]CC=Cc1ccc(Cl)cc1**

bond	radicals formed	bond dissociation enthalpy (kJ/mol)
C-C	[CH]=CC[SiH3] + Clc1cc[c]cc1	491.9
C-H	[SiH3]CC=Cc1c[c]c(Cl)cc1 + [H] (hydrogen atom)	478.0
C-H	[SiH3]CC=Cc1[c]cc(Cl)cc1 + [H] (hydrogen atom)	469.0
C-H	[SiH3]C[C]=Cc1ccc(Cl)cc1 + [H] (hydrogen atom)	446.8
C-H	[SiH3]CC=[C]c1ccc(Cl)cc1 + [H] (hydrogen atom)	435.6
C-C	[CH2][SiH3] + [CH]=Cc1ccc(Cl)cc1	415.3
C-Cl	[SiH3]CC=Cc1cc[c]cc1 + [Cl] (chlorine atom)	407.1
Si-H	[SiH2]CC=Cc1ccc(Cl)cc1 + [H] (hydrogen atom)	384.4
C-H	[SiH3][CH]C=Cc1ccc(Cl)cc1 + [H] (hydrogen atom)	342.5
C-Si	[SiH3] + [CH2]C=Cc1ccc(Cl)cc1	283.4

**CC1CCC(C=O)CC1**

bond	radicals formed	bond dissociation enthalpy (kJ/mol)
C-H	[CH2]C1CCC(C=O)CC1 + [H] (hydrogen atom)	426.0
C-H	CC1C[CH]C(C=O)CC1 + [H] (hydrogen atom)	415.5
C-H	CC1[CH]CC(C=O)CC1 + [H] (hydrogen atom)	415.4
C-H	C[C]1CCC(C=O)CC1 + [H] (hydrogen atom)	407.4
C-C	[CH3] (methyl radical) + O=CC1CC[CH]CC1	374.3
C-H	CC1CCC([C]=O)CC1 + [H] (hydrogen atom)	372.9
C-H	CC1CC[C](C=O)CC1 + [H] (hydrogen atom)	362.6
C-C	CC1CC[CH]CC1 + [CH]=O (formyl radical)	346.9